Isomers (computed, gas phase, 298.15 K):

**C16H18F4O2S2 (±1.4 kJ/mol)**

| isomer | ΔH relative to the lowest isomer listed (kJ/mol) |
| --- | --- |
| O=S(=O)(c1ccccc1)[C@@H]1[C@@H]2CCCC[C@@H]2[C@H](C(F)(F)F)S[C@@H]1F | 27 |
| O=S(=O)(c1ccccc1)[C@@H]1[C@@H]2CCCC[C@@H]2[C@H](C(F)(F)F)S[C@H]1F | 23 |
| O=S(=O)(c1ccccc1)[C@@H]1[C@@H]2CCCC[C@@H]2[C@@H](C(F)(F)F)S[C@H]1F | 3 |
| O=S(=O)(c1ccccc1)[C@@H]1[C@@H]2CCCC[C@H]2[C@H](C(F)(F)F)S[C@H]1F | 0 |

**C11H18O (±0.9 kJ/mol)**

| isomer | ΔH relative to the lowest isomer listed (kJ/mol) |
| --- | --- |
| CO[C@@H]1C=CCC[C@H]1C1CCC1 | 0 |
| CO[C@@H]1C=CCC[C@@H]1C1CCC1 | 0 |

**C5H7NO5 (±2 kJ/mol)**

| isomer | ΔH relative to the lowest isomer listed (kJ/mol) |
| --- | --- |
| COC(=O)C/C=C\O[N+](=O)[O-] | 167 |
| COC(=O)CO/C=C/[N+](=O)[O-] | 99 |
| COCOC(=O)/C=C/[N+](=O)[O-] | 97 |
| O=C(/C=C/[N+](=O)[O-])OCCO | 67 |
| O=C(O)C/C=C\OC[N+](=O)[O-] | 46 |
| O=C(O)CCO/C=C/[N+](=O)[O-] | 37 |
| CC(=O)O/C=C/[C@@H](O)[N+](=O)[O-] | 32 |
| COC(=O)/C=C(\O)C[N+](=O)[O-] | 0 |

**C4H11NO3S (±0.8 kJ/mol)**

| isomer | ΔH relative to the lowest isomer listed (kJ/mol) |
| --- | --- |
| COC[C@@](N)(O)[S@](C)=O | 3 |
| COC[C@@](N)(O)[S@@](C)=O | 0 |

**C11H13ClO4 (±3 kJ/mol)**

| isomer | ΔH relative to the lowest isomer listed (kJ/mol) |
| --- | --- |
| COc1ccc(COC(=O)OCCCl)cc1 | 69 |
| COC(=O)[C@@](O)(Cc1ccc(Cl)cc1)OC | 60 |
| CO[C@@](O)(COC(C)=O)c1ccc(Cl)cc1 | 37 |
| O=C(OCCCO)OCc1ccc(Cl)cc1 | 27 |
| CC(=O)OC[C@@H](O)[C@@H](O)c1ccc(Cl)cc1 | 22 |
| CO[C@@](O)(Cc1ccc(Cl)cc1)OC(C)=O | 0 |

**C11H15N3O3S (±1.2 kJ/mol)**

| isomer | ΔH relative to the lowest isomer listed (kJ/mol) |
| --- | --- |
| O=C(Oc1cc(N/C=N/O)sn1)C1CCCCC1 | 6 |
| O=C(Oc1cc(N/C=N\O)sn1)C1CCCCC1 | 0 |

**C4H4O4 (±0.8 kJ/mol)**

| isomer | ΔH relative to the lowest isomer listed (kJ/mol) |
| --- | --- |
| O=C[C@@H]1O[C@@H]1C(=O)O | 3 |
| O=C[C@@H]1O[C@H]1C(=O)O | 0 |

**C9H12NOP (±2 kJ/mol)**

| isomer | ΔH relative to the lowest isomer listed (kJ/mol) |
| --- | --- |
| CP(C)/C=C/C=N/c1ccco1 | 17 |
| CP(C)[C@@H]1O[C@H]1c1ccncc1 | 0 |